# Conformers, computed (gas phase, atoms numbered as in the SMILES, hydrogens last, ±0.1 kcal/mol)

## CC#C[C@@]1(Br)S[C@@H](O)C[C@H]1Cl

conformer  shape              energy above the lowest (kcal/mol)
1          S6-C7-O8-H16 -61°  0.00
2          S6-C7-O8-H16 -57°  0.28

## CC#C[C@@]1(C(=O)Nc2nc(SC)n(C(=O)O)c2O)C[C@H]1O

conformer  shape                                                                                                                               energy above the lowest (kcal/mol)
1          C3-C4-C5-O6 179°; C4-C5-N7-C8 -177°; C5-N7-C8-N9 166°; N9-C10-S11-C12 0°; C10-N13-C14-O15 1°; hydrogen bond O18-H···O6 1.63 Å       0.00
2          C3-C4-C5-O6 179°; C4-C5-N7-C8 -178°; C5-N7-C8-N9 168°; N9-C10-S11-C12 0°; C10-N13-C14-O15 1°; hydrogen bond O18-H···O6 1.62 Å       0.02
3          C3-C4-C5-O6 179°; C4-C5-N7-C8 178°; C5-N7-C8-N9 -168°; N9-C10-S11-C12 -115°; C10-N13-C14-O15 -11°; hydrogen bond O18-H···O6 1.60 Å  3.57
4          C3-C4-C5-O6 179°; C4-C5-N7-C8 -177°; C5-N7-C8-N9 165°; N9-C10-S11-C12 1°; C10-N13-C14-O15 -3°; hydrogen bond O18-H···O6 1.68 Å      4.94
5          C3-C4-C5-O6 180°; C4-C5-N7-C8 -178°; C5-N7-C8-N9 162°; N9-C10-S11-C12 2°; C10-N13-C14-O15 166°; hydrogen bond O18-H···O6 1.69 Å     7.08

## CC#C[C@@]1(Cl)[C@@]2(F)C[C@@]2(F)[C@@]1(CC(=O)OCN)C(=O)c1c[nH]nn1

conformer  shape                                                                                                         energy above the lowest (kcal/mol)
1          C9-C11-C12-C13 81°; C11-C12-C13-O14 31°; C12-C13-O15-C16 -177°; C13-O15-C16-N17 72°; O15-C16-N17-H34 -65°     0.00
2          C9-C11-C12-C13 -42°; C11-C12-C13-O14 15°; C12-C13-O15-C16 -179°; C13-O15-C16-N17 73°; O15-C16-N17-H34 -65°    4.21
3          C9-C11-C12-C13 -51°; C11-C12-C13-O14 -155°; C12-C13-O15-C16 -175°; C13-O15-C16-N17 174°; O15-C16-N17-H34 62°  4.93
4          C9-C11-C12-C13 78°; C11-C12-C13-O14 35°; C12-C13-O15-C16 -179°; C13-O15-C16-N17 72°; O15-C16-N17-H34 -66°     4.98
5          C9-C11-C12-C13 78°; C11-C12-C13-O14 39°; C12-C13-O15-C16 -179°; C13-O15-C16-N17 -179°; O15-C16-N17-H34 61°    6.45